Relaxed molecules, calculated positions (Å). Atoms in no particular order

H1: at (0.857, 1.813, -1.357)
H2: at (2.466, -2.681, -0.061)
H3: at (-0.734, 2.340, -1.921)
Br4: at (-3.185, 0.000, -0.839)
H5: at (-0.632, 0.242, 1.662)
H6: at (-0.284, 0.628, -2.037)
H7: at (-2.485, 2.373, -0.467)
C8: at (-0.192, 1.535, -1.432)
S9: at (1.798, -1.191, 1.713)
N10: at (-0.736, 1.343, -0.105)
C11: at (-0.121, 0.411, 0.723)
H12: at (0.898, -3.155, 0.640)
C13: at (1.894, -2.778, 0.858)
H14: at (2.409, -3.466, 1.524)
H15: at (1.560, -0.107, -0.468)
C16: at (-2.117, 1.486, 0.032)
H17: at (-2.428, 1.437, 1.067)
C18: at (1.031, -0.228, 0.468)

Bonds of each atom but hydrogen, with their lengths:
Br4: C16 2.027
C8: H1 1.088, H3 1.087, H6 1.094, N10 1.447
S9: C13 1.805, C18 1.751
N10: C8 1.447, C11 1.390, C16 1.395
C11: H5 1.082, N10 1.390, C18 1.342
C13: H2 1.087, S9 1.805, H12 1.087, H14 1.087
C16: Br4 2.027, H7 1.082, N10 1.395, H17 1.082
C18: S9 1.751, C11 1.342, H15 1.082

Double bond: C11=C18

C18=C11 E: S9 and N10 on opposite sides

SMILES: CS/C=C/N(C)CBr

Atoms in the order of the SMILES: C13, S9, C18, C11, N10, C8, C16, Br4

---

C1: at (0.193, 1.245, -1.925)
H2: at (0.738, -1.350, 3.434)
C3: at (1.153, -3.075, 2.093)
O4: at (1.542, -3.212, 0.738)
C5: at (0.250, 2.623, -2.099)
H6: at (1.429, -0.979, -0.541)
C7: at (0.779, -1.658, 2.397)
C8: at (-1.503, 1.522, -0.251)
C9: at (-1.450, 2.902, -0.424)
H10: at (-0.710, -1.325, -1.754)
H11: at (0.832, 0.602, -2.516)
C12: at (0.535, -0.807, 1.404)
H13: at (-2.096, 3.541, 0.162)
O14: at (0.427, -2.710, -0.046)
H15: at (-2.188, 1.093, 0.468)
C16: at (-0.571, 3.455, -1.347)
H17: at (2.042, -3.373, 2.651)
H18: at (0.321, 0.237, 1.586)
C19: at (-0.705, -0.812, -0.792)
H20: at (0.932, 3.046, -2.823)
H21: at (-0.528, 4.527, -1.482)
C22: at (0.520, -1.292, -0.015)
H23: at (-1.603, -1.108, -0.249)
H24: at (0.343, -3.770, 2.327)
C25: at (-0.681, 0.678, -0.997)

Bonds of each atom but hydrogen, with their lengths:
C1: C5 1.390, H11 1.082, C25 1.395
C3: O4 1.416, C7 1.497, H17 1.091, H24 1.093
O4: C3 1.416, O14 1.453
C5: C1 1.390, C16 1.390, H20 1.081
C7: H2 1.083, C3 1.497, C12 1.330
C8: C9 1.392, H15 1.082, C25 1.394
C9: C8 1.392, H13 1.081, C16 1.389
C12: C7 1.330, H18 1.081, C22 1.500
O14: O4 1.453, C22 1.421
C16: C5 1.390, C9 1.389, H21 1.081
C19: H10 1.090, C22 1.528, H23 1.090, C25 1.504
C22: H6 1.096, C12 1.500, O14 1.421, C19 1.528
C25: C1 1.395, C8 1.394, C19 1.504

Double bond: C7=C12
Aromatic bonds: C1:C5, C1:C25, C5:C16, C8:C9, C8:C25, C9:C16

C22 [C@H]: H6, C19, O14 anticlockwise seen from C12

SMILES: C1=C[C@H](Cc2ccccc2)OOC1

Atoms in the order of the SMILES: C7, C12, C22, C19, C25, C8, C9, C16, C5, C1, O14, O4, C3

---

H1: at (-0.700, -0.130, 2.741)
H2: at (2.276, 0.706, -0.721)
H3: at (-1.753, -0.750, -1.000)
C4: at (-1.266, -0.381, -0.093)
S5: at (-2.405, 0.190, 1.086)
N6: at (-0.009, -0.371, 0.075)
F7: at (2.549, -0.256, -2.448)
H8: at (-0.603, 1.477, 2.000)
F9: at (0.956, 1.206, -2.119)
C10: at (1.694, 0.240, -1.514)
C11: at (-1.277, 0.715, 2.380)
H12: at (-1.893, 1.120, 3.179)
H13: at (1.432, -1.674, -0.668)
H14: at (0.206, -1.224, -1.876)
C15: at (0.793, -0.865, -1.024)

Bonds of each atom but hydrogen, with their lengths:
C4: H3 1.094, S5 1.736, N6 1.268
S5: C4 1.736, C11 1.795
N6: C4 1.268, C15 1.447
F7: C10 1.360
F9: C10 1.358
C10: H2 1.088, F7 1.360, F9 1.358, C15 1.508
C11: H1 1.085, S5 1.795, H8 1.086, H12 1.087
C15: N6 1.447, C10 1.508, H13 1.091, H14 1.095

Double bond: C4=N6

C4=N6 E: S5 and C15 on opposite sides

SMILES: CS/C=N/CC(F)F

Atoms in the order of the SMILES: C11, S5, C4, N6, C15, C10, F9, F7